# Enthalpies of isomers (calculated, gas phase, 298.15 K)

## C13H18 (±1 kJ/mol)

isomer	ΔH relative to the lowest isomer listed (kJ/mol)
C#CC[C@H]1C=CCC[C@@H]1C1CCC1	0.0
C#CC[C@H]1C=CCC[C@H]1C1CCC1	2.3

## C12H15NO3 (±1.1 kJ/mol)

isomer	ΔH relative to the lowest isomer listed (kJ/mol)
CO[C@H]1CC[C@@H](c2ccc([N+](=O)[O-])cc2)C1	0.0
CO[C@H]1CC[C@H](c2ccc([N+](=O)[O-])cc2)C1	3.8

## C10H16O3 (±1 kJ/mol)

isomer	ΔH relative to the lowest isomer listed (kJ/mol)
COC(=O)/C=C/C(=O)CC(C)(C)C	0.0
COC(=O)/C=C\C(=O)CC(C)(C)C	13.2

## C11H14N4O3 (±1.2 kJ/mol)

isomer	ΔH relative to the lowest isomer listed (kJ/mol)
CC(=O)NC[C@](C)(NC#C[C@@]1(C#N)CN1)C(=O)O	0.0
CC(=O)NC[C@](C)(NC#C[C@]1(C#N)CN1)C(=O)O	0.8

## C13H22N6O3S2 (±1.4 kJ/mol)

isomer	ΔH relative to the lowest isomer listed (kJ/mol)
CS[C@H]1N[C@H](NC(C)=O)[C@H]([C@@](C)(C/C=N\O)COc2nnc[nH]2)S1	0.0
CS[C@H]1N[C@@H](NC(C)=O)[C@H]([C@](C)(C/C=N\O)COc2nnc[nH]2)S1	5.8
CS[C@H]1N[C@H](NC(C)=O)[C@H]([C@](C)(C/C=N/O)COc2nnc[nH]2)S1	9.7
CS[C@H]1N[C@H](NC(C)=O)[C@H]([C@@](C)(C/C=N/O)COc2nnc[nH]2)S1	17.8

## C10H16O2 (±0.9 kJ/mol)

isomer	ΔH relative to the lowest isomer listed (kJ/mol)
CC(=O)[C@H]1CCC[C@H](C(C)=O)C1	0.0
CC(=O)[C@H]1CCC[C@@H](C(C)=O)C1	1.1

## C5H7F2NO2 (±0.8 kJ/mol)

isomer	ΔH relative to the lowest isomer listed (kJ/mol)
NC(=O)C/C(O)=C/C(F)F	0.0
NC(=O)C/C(O)=C\C(F)F	5.5

## C10H19NS (±2 kJ/mol)

isomer	ΔH relative to the lowest isomer listed (kJ/mol)
C[C@H]1[C@@H]2C[C@@H](S)CC[C@H]2C[C@H]1N	0.0
CS[C@H]1CCC[C@H]2NCCC[C@@H]21	11.1
C1CC[C@H]2NCCC[C@@H]2CSC1	52.8
C1CCS[C@H]2CNCC[C@@H]2CC1	55.2
C1CC[C@H]2CSCC[C@H]2CNC1	58.6
C1CSCC[C@H]2CNCC[C@H]2C1	58.6
C1CCS[C@H]2CCNC[C@H]2CC1	59.7
C1CNCC[C@H]2CSCC[C@H]2C1	60.9
CN(C)[C@H]1CSC[C@H]2CCC[C@@H]21	62.1
C1CC[C@H]2CCCS[C@@H]2CNC1	65.9
CN(C)[C@H]1CC[C@@H]2CC[C@@H]2CS1	146.7
C1CC[C@H](CNC2CC2)CSC1	148.9